Bond lengths and angles (calculated, isolated molecules, atoms numbered as in the SMILES, hydrogens last)

**CS/C(=C\CC#N)C1CC1**

| bond | length (Å) |
| --- | --- |
| C1-S2 | 1.803 |
| S2-C3 | 1.765 |
| C3=C4 | 1.340 |
| C4-C5 | 1.503 |
| C5-C6 | 1.465 |
| C6#N7 | 1.156 |
| C3-C8 | 1.484 |
| C8-C9 | 1.510 |
| C9-C10 | 1.500 |
| C10-C8 | 1.502 |

| angle | value (degrees) |
| --- | --- |
| C1-S2-C3 | 102.6 |
| S2-C3-C4 | 119.8 |
| S2-C3-C8 | 117.1 |
| C4-C3-C8 | 123.0 |
| C3-C4-C5 | 124.9 |
| C4-C5-C6 | 111.2 |
| C5-C6-N7 | 178.8 |
| C3-C8-C9 | 119.6 |
| C3-C8-C10 | 121.5 |
| C9-C8-C10 | 59.7 |
| C8-C9-C10 | 59.8 |
| C9-C10-C8 | 60.4 |

**COC(=N)Cc1ccccc1**

| bond | length (Å) |
| --- | --- |
| C1-O2 | 1.427 |
| O2-C3 | 1.346 |
| C3=N4 | 1.267 |
| C3-C5 | 1.511 |
| C5-C6 | 1.500 |
| C6:C7 | 1.394 |
| C7:C8 | 1.390 |
| C8:C9 | 1.390 |
| C9:C10 | 1.390 |
| C10:C11 | 1.390 |
| C11:C6 | 1.394 |

| angle | value (degrees) |
| --- | --- |
| C1-O2-C3 | 115.3 |
| O2-C3-N4 | 121.5 |
| O2-C3-C5 | 109.5 |
| N4-C3-C5 | 129.0 |
| C3-C5-C6 | 113.6 |
| C5-C6-C7 | 120.6 |
| C5-C6-C11 | 120.6 |
| C7-C6-C11 | 118.8 |
| C6-C7-C8 | 120.7 |
| C7-C8-C9 | 120.0 |
| C8-C9-C10 | 119.7 |
| C9-C10-C11 | 120.1 |
| C10-C11-C6 | 120.7 |

**CCN1CCN(Cl)CC1**

| bond | length (Å) |
| --- | --- |
| C1-C2 | 1.518 |
| C2-N3 | 1.458 |
| N3-C4 | 1.455 |
| C4-C5 | 1.517 |
| C5-N6 | 1.463 |
| N6-Cl7 | 1.745 |
| N6-C8 | 1.463 |
| C8-C9 | 1.517 |
| C9-N3 | 1.455 |

| angle | value (degrees) |
| --- | --- |
| C1-C2-N3 | 113.1 |
| C2-N3-C4 | 110.2 |
| C2-N3-C9 | 111.9 |
| C4-N3-C9 | 109.2 |
| N3-C4-C5 | 110.7 |
| C4-C5-N6 | 107.8 |
| C5-N6-Cl7 | 108.3 |
| C5-N6-C8 | 109.5 |
| Cl7-N6-C8 | 108.3 |
| N6-C8-C9 | 108.1 |
| C8-C9-N3 | 110.5 |

**CCO[C@@]1([C@@](F)(CC(=O)O)c2ccc(C(=O)O)cc2)CCNC1**

| bond | length (Å) |
| --- | --- |
| C1-C2 | 1.510 |
| C2-O3 | 1.418 |
| O3-C4 | 1.419 |
| C4-C5 | 1.548 |
| C5-F6 | 1.395 |
| C5-C7 | 1.534 |
| C7-C8 | 1.507 |
| C8=O9 | 1.202 |
| C8-O10 | 1.349 |
| C5-C11 | 1.518 |
| C11:C12 | 1.393 |
| C12:C13 | 1.390 |
| C13:C14 | 1.392 |
| C14-C15 | 1.482 |
| C15=O16 | 1.205 |
| C15-O17 | 1.349 |
| C14:C18 | 1.394 |
| C18:C19 | 1.385 |
| C4-C20 | 1.541 |
| C20-C21 | 1.528 |
| C21-N22 | 1.465 |
| N22-C23 | 1.464 |
| C23-C4 | 1.560 |
| C19:C11 | 1.399 |

| angle | value (degrees) |
| --- | --- |
| C1-C2-O3 | 107.0 |
| C2-O3-C4 | 117.5 |
| O3-C4-C5 | 103.4 |
| O3-C4-C20 | 114.2 |
| O3-C4-C23 | 112.5 |
| C5-C4-C20 | 111.3 |
| C5-C4-C23 | 112.5 |
| C20-C4-C23 | 103.2 |
| C4-C5-F6 | 105.8 |
| C4-C5-C7 | 114.2 |
| C4-C5-C11 | 112.5 |
| F6-C5-C7 | 107.8 |
| F6-C5-C11 | 107.7 |
| C7-C5-C11 | 108.5 |

**CCO[C@@]1([C@](F)(CC(=O)O)c2ccc(C(=O)O)cc2)CCNC1**

| bond | length (Å) |
| --- | --- |
| C1-C2 | 1.509 |
| C2-O3 | 1.421 |
| O3-C4 | 1.419 |
| C4-C5 | 1.550 |
| C5-F6 | 1.396 |
| C5-C7 | 1.519 |
| C7-C8 | 1.505 |
| C8=O9 | 1.200 |
| C8-O10 | 1.352 |
| C5-C11 | 1.515 |
| C11:C12 | 1.393 |
| C12:C13 | 1.388 |
| C13:C14 | 1.393 |
| C14-C15 | 1.481 |
| C15=O16 | 1.206 |
| C15-O17 | 1.350 |
| C14:C18 | 1.393 |
| C18:C19 | 1.386 |
| C4-C20 | 1.550 |
| C20-C21 | 1.527 |
| C21-N22 | 1.464 |
| N22-C23 | 1.459 |
| C23-C4 | 1.537 |
| C19:C11 | 1.397 |

| angle | value (degrees) |
| --- | --- |
| C1-C2-O3 | 107.0 |
| C2-O3-C4 | 117.3 |
| O3-C4-C5 | 104.0 |
| O3-C4-C20 | 112.1 |
| O3-C4-C23 | 114.0 |
| C5-C4-C20 | 112.6 |
| C5-C4-C23 | 111.0 |
| C20-C4-C23 | 103.4 |
| C4-C5-F6 | 105.5 |
| C4-C5-C7 | 110.8 |
| C4-C5-C11 | 111.6 |
| F6-C5-C7 | 107.2 |
| F6-C5-C11 | 108.5 |
| C7-C5-C11 | 112.8 |

**C#C[C@@H](Oc1cccnc1N)[C@@H]1CC[C@@H]2C[C@H](C)CN(C#C)[C@@H]21**

| bond | length (Å) |
| --- | --- |
| C1#C2 | 1.205 |
| C2-C3 | 1.469 |
| C3-O4 | 1.427 |
| O4-C5 | 1.368 |
| C5:C6 | 1.378 |
| C6:C7 | 1.400 |
| C7:C8 | 1.378 |
| C8:N9 | 1.343 |
| N9:C10 | 1.322 |
| C10-N11 | 1.383 |
| C3-C12 | 1.525 |
| C12-C13 | 1.538 |
| C13-C14 | 1.531 |
| C14-C15 | 1.528 |
| C15-C16 | 1.523 |
| C16-C17 | 1.523 |
| C17-C18 | 1.521 |
| C17-C19 | 1.519 |
| C19-N20 | 1.465 |
| N20-C21 | 1.337 |
| C21#C22 | 1.211 |
| N20-C23 | 1.457 |
| C10:C5 | 1.412 |
| C23-C12 | 1.571 |
| C23-C15 | 1.534 |

| angle | value (degrees) |
| --- | --- |
| C1-C2-C3 | 179.4 |
| C2-C3-O4 | 110.1 |
| C2-C3-C12 | 110.8 |
| O4-C3-C12 | 109.0 |
| C3-O4-C5 | 117.1 |
| O4-C5-C6 | 126.6 |
| O4-C5-C10 | 114.6 |
| C6-C5-C10 | 118.8 |
| C5-C6-C7 | 118.3 |
| C6-C7-C8 | 118.8 |
| C7-C8-N9 | 123.3 |
| C8-N9-C10 | 118.0 |
| N9-C10-N11 | 118.0 |
| N9-C10-C5 | 122.7 |